Computed enthalpies of isomers (isolated molecules, 298.15 K)

**C15H20BrN3O3S (±0.014 eV)**

isomer	enthalpy above the lowest of these (eV)
CC(=O)c1c(Br)cc(N)cc1NS(=O)(=O)[C@@]12CC[C@@H]1CCCN2	0.000
CC(=O)c1c(Br)cc(N)cc1NS(=O)(=O)[C@@]12CC[C@H]1CCCN2	0.620

**C7H11NO2 (±0.02 eV)**

isomer	enthalpy above the lowest of these (eV)
CC(=O)N1C[C@@H]2CCO[C@@H]21	0.000
CC(=O)N/C=C\C1(O)CC1	0.348
O=C(O)C/N=C/CC1CC1	0.376
C=CCOC/C=C/C(N)=O	0.615
CN(C)CC#CCC(=O)O	1.140
CO/N=C/C=C/CC(C)=O	1.901

**C12H13F (±0.02 eV)**

isomer	enthalpy above the lowest of these (eV)
C=C(/C=C/c1ccc(C)cc1)CF	0.000
Fc1cccc(/C=C/C2CCC2)c1	0.367
C/C(=C/C1CC1)c1ccc(F)cc1	0.412

**C12H11F3O3 (±0.03 eV)**

isomer	enthalpy above the lowest of these (eV)
Cc1ccc(/C=C/C(=O)OCOC(F)(F)F)cc1	0.000
O=C(/C=C/CO)OCc1ccc(C(F)(F)F)cc1	0.385

**C6H6ClNS (±0.008 eV)**

isomer	enthalpy above the lowest of these (eV)
C=C[C@@H](Cl)S/C=C\C#N	0.000
C=C[C@@H](Cl)S/C=C/C#N	0.019

**C8H18N4O2 (±0.01 eV)**

isomer	enthalpy above the lowest of these (eV)
NN[C@@H]1CCC[C@@H]2[C@@H]1NCO[C@H]2NO	0.000
NN[C@@H]1CCC[C@@H]2[C@@H]1NCO[C@@H]2NO	0.027
NN[C@@H]1CCC[C@@H]2[C@H]1NCO[C@H]2NO	0.040
NN[C@@H]1CCC[C@@H]2[C@H]1NCO[C@@H]2NO	0.170

**C16H19N5O (±0.04 eV)**

isomer	enthalpy above the lowest of these (eV)
CCC(C)(C)N(C(=O)c1nc2ccccc2[nH]1)c1ncc[nH]1	0.000
O/N=C/N1CC[C@@H](Cc2ccc3c(c2)NCC3)c2[nH]cnc21	2.259
C[C@@H]1CC[C@@H](/C=N\c2cnc[nH]2)C[C@H]1C(=O)c1cccnn1	2.263
N#C[C@@H]1CC[C@@]23NN[C@H](CC(=O)c4ccncn4)[C@@H]2C[C@H]3C1	2.731
O[C@@H](c1ncnc2nnccc12)[C@@H]1C[C@H]2[C@H]3C[C@H]3CCN[C@H]12	3.883

**C8H11F4NO2S (±0.011 eV)**

isomer	enthalpy above the lowest of these (eV)
O=C[C@@H]1[C@@H](SCC(F)(F)F)CN(CF)[C@@H]1O	0.000
O=C[C@@H]1[C@@H](O)N(CF)C[C@H]1SCC(F)(F)F	0.056
O=C[C@@H]1[C@H](SCC(F)(F)F)CN(CF)[C@H]1O	0.057
O=C[C@H]1[C@@H](O)N(CF)C[C@H]1SCC(F)(F)F	0.144